Calculated conformers (isolated molecules, atoms numbered as in the SMILES, hydrogens last, machine-learned potential, ±0.1 kcal/mol):

**C=C/C=C(\C#CC)C(=O)c1ccco1**

conformer: shape | ΔE (kcal/mol)
1: C1-C2-C3-C4 -179°; C3-C4-C8-O9 22°; C4-C8-C10-C11 11° | 0.00
2: C1-C2-C3-C4 -180°; C3-C4-C8-O9 26°; C4-C8-C10-C11 -170° | 0.63
3: C1-C2-C3-C4 179°; C3-C4-C8-O9 150°; C4-C8-C10-C11 166° | 1.08
4: C1-C2-C3-C4 179°; C3-C4-C8-O9 145°; C4-C8-C10-C11 -21° | 1.39
5: C1-C2-C3-C4 -14°; C3-C4-C8-O9 23°; C4-C8-C10-C11 13° | 3.74

**CNC[Si](C)(C)[C@@H]1C[C@@H](NO)Cc2cscc21**

1: C1-N2-C3-Si4 -179°; N2-C3-Si4-C5 60°; C3-Si4-C7-C8 -32°; C8-C9-N10-O11 -167°; C9-N10-O11-H35 -125° | 0.00
2: C1-N2-C3-Si4 178°; N2-C3-Si4-C5 50°; C3-Si4-C7-C8 -161°; C8-C9-N10-O11 -76°; C9-N10-O11-H35 126° | 0.41
3: C1-N2-C3-Si4 -178°; N2-C3-Si4-C5 -166°; C3-Si4-C7-C8 87°; C8-C9-N10-O11 70°; C9-N10-O11-H35 -122° | 0.49
4: C1-N2-C3-Si4 178°; N2-C3-Si4-C5 -70°; C3-Si4-C7-C8 -158°; C8-C9-N10-O11 -58°; C9-N10-O11-H35 -125° | 0.67
5: C1-N2-C3-Si4 -180°; N2-C3-Si4-C5 172°; C3-Si4-C7-C8 -164°; C8-C9-N10-O11 69°; C9-N10-O11-H35 -123° | 1.42

**CNC[Si](C)(C)[C@@H]1C[C@H](NO)Cc2cscc21**

1: C1-N2-C3-Si4 -176°; N2-C3-Si4-C5 -53°; C3-Si4-C7-C8 68°; C8-C9-N10-O11 168°; C9-N10-O11-H35 125° | 0.00
2: C1-N2-C3-Si4 174°; N2-C3-Si4-C5 165°; C3-Si4-C7-C8 -176°; C8-C9-N10-O11 168°; C9-N10-O11-H35 124° | 0.01
3: C1-N2-C3-Si4 -177°; N2-C3-Si4-C5 -51°; C3-Si4-C7-C8 69°; C8-C9-N10-O11 57°; C9-N10-O11-H35 125° | 0.28
4: C1-N2-C3-Si4 178°; N2-C3-Si4-C5 47°; C3-Si4-C7-C8 75°; C8-C9-N10-O11 76°; C9-N10-O11-H35 -125° | 0.69
5: C1-N2-C3-Si4 170°; N2-C3-Si4-C5 152°; C3-Si4-C7-C8 57°; C8-C9-N10-O11 169°; C9-N10-O11-H35 124° | 0.75

**OCCC1=C[C@@H]1c1ccco1**

1: H12-O1-C2-C3 72°; O1-C2-C3-C4 -65°; C2-C3-C4-C5 112°; C5-C6-C7-C8 148° | 0.00
2: H12-O1-C2-C3 -74°; O1-C2-C3-C4 66°; C2-C3-C4-C5 96°; C5-C6-C7-C8 139° | 1.45
3: H12-O1-C2-C3 -80°; O1-C2-C3-C4 71°; C2-C3-C4-C5 135°; C5-C6-C7-C8 24° | 1.75
4: H12-O1-C2-C3 72°; O1-C2-C3-C4 -70°; C2-C3-C4-C5 -167°; C5-C6-C7-C8 21° | 2.73

**CSc1cccc(C(=O)CNC(C)=O)c1**

1: C1-S2-C3-C4 -180°; C6-C7-C8-O9 178°; C7-C8-C10-N11 -179°; C8-C10-N11-C12 174°; C10-N11-C12-C13 -177° | 0.00
2: C1-S2-C3-C4 0°; C6-C7-C8-O9 180°; C7-C8-C10-N11 -179°; C8-C10-N11-C12 172°; C10-N11-C12-C13 -177° | 0.63
3: C1-S2-C3-C4 2°; C6-C7-C8-O9 1°; C7-C8-C10-N11 -180°; C8-C10-N11-C12 -177°; C10-N11-C12-C13 178° | 0.70
4: C1-S2-C3-C4 -53°; C6-C7-C8-O9 0°; C7-C8-C10-N11 -180°; C8-C10-N11-C12 179°; C10-N11-C12-C13 -180° | 1.70

**OC[C@@H]1CN1c1ccc(F)cc1**

1: H13-O1-C2-C3 42°; O1-C2-C3-C4 34°; C4-N5-C6-C7 130° | 0.00
2: H13-O1-C2-C3 60°; O1-C2-C3-C4 -89°; C4-N5-C6-C7 -56° | 2.37
3: H13-O1-C2-C3 76°; O1-C2-C3-C4 18°; C4-N5-C6-C7 -141° | 2.53
4: H13-O1-C2-C3 -176°; O1-C2-C3-C4 -89°; C4-N5-C6-C7 -58° | 2.80
5: H13-O1-C2-C3 178°; O1-C2-C3-C4 161°; C4-N5-C6-C7 -140° | 3.63